Enthalpies of homolysis, computed (isolated molecules, 298.15 K, machine-learned potential, ±1.9 kJ/mol)

COC(=O)C1CCC1C

| bond | radicals formed | enthalpy of homolysis (kJ/mol) |
| --- | --- | --- |
| C-O | [CH3] + CC1CCC1C([O])=O | 365 |
| C-C | COC(=O)C1[CH]CC1 + [CH3] | 383 |
| C-H | COC(=O)[C]1CCC1C + [H] | 392 |
| C-C | CO[C]=O + CC1[CH]CC1 | 399 |
| C-H | COC(=O)C1CC[C]1C + [H] | 412 |
| C-H | [CH2]OC(=O)C1CCC1C + [H] | 415 |
| C-O | C[O] + CC1CCC1[C]=O | 419 |
| C-H | [CH2]C1CCC1C(=O)OC + [H] | 422 |
| C-H | COC(=O)C1[CH]CC1C + [H] | 423 |
| C-H | COC(=O)C1C[CH]C1C + [H] | 423 |

COC1CCC1CN

| bond | radicals formed | enthalpy of homolysis (kJ/mol) |
| --- | --- | --- |
| C-O | [CH3] + NCC1CCC1[O] | 339 |
| C-N | [CH2]C1CCC1OC + [NH2] | 353 |
| C-C | COC1[CH]CC1 + [CH2]N | 355 |
| C-O | C[O] + NCC1[CH]CC1 | 375 |
| C-H | COC1CCC1[CH]N + [H] | 385 |
| C-H | CO[C]1CCC1CN + [H] | 400 |
| C-H | [CH2]OC1CCC1CN + [H] | 405 |
| N-H | COC1CCC1C[NH] + [H] | 415 |
| C-H | COC1CC[C]1CN + [H] | 417 |
| C-H | COC1C[CH]C1CN + [H] | 422 |
| C-H | COC1[CH]CC1CN + [H] | 425 |

COCC1CCC1

| bond | radicals formed | enthalpy of homolysis (kJ/mol) |
| --- | --- | --- |
| C-O | [CH3] + [O]CC1CCC1 | 348 |
| C-O | C[O] + [CH2]C1CCC1 | 355 |
| C-C | [CH2]OC + [CH]1CCC1 | 366 |
| C-H | CO[CH]C1CCC1 + [H] | 393 |
| C-H | [CH2]OCC1CCC1 + [H] | 403 |
| C-H | COC[C]1CCC1 + [H] | 416 |
| C-H | COCC1C[CH]C1 + [H] | 418 |
| C-H | COCC1[CH]CC1 + [H] | 421 |

CP(C)C1CCC1

| bond | radicals formed | enthalpy of homolysis (kJ/mol) |
| --- | --- | --- |
| C-P | C[P]C + [CH]1CCC1 | 306 |
| C-P | [CH3] + C[P]C1CCC1 | 310 |
| C-H | CP(C)[C]1CCC1 + [H] | 396 |
| C-H | [CH2]P(C)C1CCC1 + [H] | 408 |
| C-H | CP(C)C1[CH]CC1 + [H] | 413 |
| C-H | CP(C)C1C[CH]C1 + [H] | 417 |

CS(=O)(=O)C1CCC1F

| bond | radicals formed | enthalpy of homolysis (kJ/mol) |
| --- | --- | --- |
| C-S | [CH3] + O=[S](=O)C1CCC1F | 305 |
| C-S | C[S](=O)=O + FC1[CH]CC1 | 311 |
| C-H | CS(=O)(=O)C1CC[C]1F + [H] | 418 |
| C-H | CS(=O)(=O)C1[CH]CC1F + [H] | 427 |
| C-H | CS(=O)(=O)C1C[CH]C1F + [H] | 427 |
| C-H | CS(=O)(=O)[C]1CCC1F + [H] | 429 |
| C-H | [CH2]S(=O)(=O)C1CCC1F + [H] | 439 |
| C-F | CS(=O)(=O)C1[CH]CC1 + [F] | 482 |

CS(=O)C1CCC1

| bond | radicals formed | enthalpy of homolysis (kJ/mol) |
| --- | --- | --- |
| C-S | [CH3] + O=[S]C1CCC1 | 228 |
| C-S | C[S]=O + [CH]1CCC1 | 238 |
| C-H | CS(=O)C1[CH]CC1 + [H] | 419 |
| C-H | CS(=O)[C]1CCC1 + [H] | 420 |
| C-H | CS(=O)C1C[CH]C1 + [H] | 421 |
| C-H | [CH2]S(=O)C1CCC1 + [H] | 423 |

CSC1CCC1C1CC1

| bond | radicals formed | enthalpy of homolysis (kJ/mol) |
| --- | --- | --- |
| C-S | [CH3] + [S]C1CCC1C1CC1 | 306 |
| C-S | C[S] + [CH]1CCC1C1CC1 | 316 |
| C-H | [CH2]SC1CCC1C1CC1 + [H] | 391 |
| C-H | CS[C]1CCC1C1CC1 + [H] | 392 |
| C-H | CSC1CC[C]1C1CC1 + [H] | 399 |
| C-C | CSC1[CH]CC1 + [CH]1CC1 | 417 |
| C-H | CSC1[CH]CC1C1CC1 + [H] | 419 |
| C-H | CSC1C[CH]C1C1CC1 + [H] | 422 |
| C-H | CSC1CCC1[C]1CC1 + [H] | 443 |
| C-H | CSC1CCC1C1[CH]C1 + [H] | 455 |

ClC1CCC1C1CC1

| bond | radicals formed | enthalpy of homolysis (kJ/mol) |
| --- | --- | --- |
| C-Cl | [Cl] + [CH]1CCC1C1CC1 | 369 |
| C-H | ClC1CC[C]1C1CC1 + [H] | 402 |
| C-H | Cl[C]1CCC1C1CC1 + [H] | 410 |
| C-C | ClC1[CH]CC1 + [CH]1CC1 | 420 |
| C-H | ClC1[CH]CC1C1CC1 + [H] | 422 |
| C-H | ClC1C[CH]C1C1CC1 + [H] | 423 |
| C-H | ClC1CCC1[C]1CC1 + [H] | 444 |
| C-H | ClC1CCC1C1[CH]C1 + [H] | 456 |